Conformers (calculated, gas phase, atoms numbered as in the SMILES, hydrogens last, ±0.1 kcal/mol):

C#Cc1ncc(NC(=O)[C@H]2C[C@@H](CCO)S[C@@H]2C(F)(F)F)nn1:

conformer: shape | relative energy (kcal/mol)
1: C5-C6-N7-C8 -1°; C6-N7-C8-O9 -1°; N7-C8-C10-C11 109°; C11-C12-C13-C14 -179°; C12-C13-C14-O15 61° | 0.00
2: C5-C6-N7-C8 1°; C6-N7-C8-O9 0°; N7-C8-C10-C11 105°; C11-C12-C13-C14 -78°; C12-C13-C14-O15 63° | 0.55
3: C5-C6-N7-C8 -6°; C6-N7-C8-O9 2°; N7-C8-C10-C11 98°; C11-C12-C13-C14 -64°; C12-C13-C14-O15 -55° | 0.89
4: C5-C6-N7-C8 -3°; C6-N7-C8-O9 1°; N7-C8-C10-C11 106°; C11-C12-C13-C14 180°; C12-C13-C14-O15 175° | 0.98
5: C5-C6-N7-C8 4°; C6-N7-C8-O9 -2°; N7-C8-C10-C11 117°; C11-C12-C13-C14 -66°; C12-C13-C14-O15 -174° | 2.04

CC(=O)NCC(=C=O)CCl:

1: C1-C2-N4-C5 -172°; C2-N4-C5-C6 71°; N4-C5-C6-C7 -84°; C5-C6-C9-Cl10 -63° | 0.00
2: C1-C2-N4-C5 170°; C2-N4-C5-C6 -87°; N4-C5-C6-C7 -120°; C5-C6-C9-Cl10 -85° | 0.49
3: C1-C2-N4-C5 173°; C2-N4-C5-C6 -88°; N4-C5-C6-C7 -120°; C5-C6-C9-Cl10 -84° | 0.65
4: C1-C2-N4-C5 179°; C2-N4-C5-C6 81°; N4-C5-C6-C7 97°; C5-C6-C9-Cl10 -73° | 1.58
5: C1-C2-N4-C5 177°; C2-N4-C5-C6 -79°; N4-C5-C6-C7 -97°; C5-C6-C9-Cl10 73° | 1.58